Reaction thermochemistry, computed (gas phase, 298.15 K, from a machine-learned potential, ±3 kJ/mol)

| reaction | type | reaction enthalpy (kJ/mol) |
| --- | --- | --- |
| C#CCC(C=CC[N+](=O)[O-])=NO + water, O → C#CCC(=O)C=CC[N+](=O)[O-] + hydroxylamine, NO | reverse of the oxime formation | 53.1 |
| C#CCC(=O)C1CC=CCC1C[N+](=O)[O-] → C#CCC(=O)C=CC[N+](=O)[O-] + 1,3-butadiene, C=CC=C | reverse of the Diels-Alder reaction with 1,3-butadiene | 177.9 |
| C#CCC(=O)CC(Cl)C[N+](=O)[O-] → C#CCC(=O)C=CC[N+](=O)[O-] + hydrogen chloride, Cl | reverse of the addition of hydrogen chloride to the C=C bond | 63.6 |
| C#CCC(=O)C=CCN + 2 water, O → C#CCC(=O)C=CC[N+](=O)[O-] + 3 hydrogen, [H][H] | reverse of the reduction of the nitro group with hydrogen | 441.7 |
| C#CCC(=O)CC(O)Cc1ccccc1 → C#CCC(=O)C=CCc1ccccc1 + water, O | reverse of the addition of water to the C=C bond | 49.6 |
| C#CCC(C=CCc1ccccc1)=NO + water, O → C#CCC(=O)C=CCc1ccccc1 + hydroxylamine, NO | reverse of the oxime formation | 48.0 |
| C#CCC(=O)C=CC + toluene, Cc1ccccc1 → C#CCC(=O)C=CCc1ccccc1 + methane, C | reverse of the exchange of groups with methane | -11.5 |
| propyne, C#CC + CC(=O)C=CCc1ccccc1 → C#CCC(=O)C=CCc1ccccc1 + methane, C | reverse of the exchange of groups with methane | -1.1 |
| C#CCC=CC(O)(O)CBr → C#CCC=CC(=O)CBr + water, O | reverse of the hydration of the carbonyl group | 23.7 |
| C#CCC=CC(O)(C#N)CBr → C#CCC=CC(=O)CBr + hydrogen cyanide, C#N | reverse of the addition of hydrogen cyanide to the carbonyl group | 35.1 |
| C#CCC=CC(O)CBr → C#CCC=CC(=O)CBr + hydrogen, [H][H] | reverse of the hydrogenation of the C=O bond | 64.7 |
| C=CCC=CC(=O)CBr → C#CCC=CC(=O)CBr + hydrogen, [H][H] | reverse of the hydrogenation of the C#C bond to C=C | 169.4 |
| C#CCC=CC(CC#N)=NC + water, O → C#CCC=CC(=O)CC#N + methylamine, CN | reverse of the imine formation with methylamine | 10.7 |
| C#CCC=CC(=O)C(Cl)C#N + hydrogen chloride, Cl → C#CCC=CC(=O)CC#N + chlorine, ClCl | reverse of the chlorination of a saturated carbon | 86.6 |
| C=CCC=CC(=O)CC#N → C#CCC=CC(=O)CC#N + hydrogen, [H][H] | reverse of the hydrogenation of the C#C bond to C=C | 171.2 |
| C#CCC(Cl)CC(=O)CC#N → C#CCC=CC(=O)CC#N + hydrogen chloride, Cl | reverse of the addition of hydrogen chloride to the C=C bond | 57.7 |